Computed conformers (isolated molecules, atoms numbered as in the SMILES, hydrogens last, from a machine-learned potential, ±0.1 kcal/mol)

C[C@@H](Oc1nc[nH]n1)C(=O)NC=O

conformer: shape, energy above the lowest (kcal/mol)
- 1: C1-C2-O3-C4 -164°; C2-O3-C4-N5 180°; C1-C2-C9-O10 79°; C2-C9-N11-C12 179°; C9-N11-C12-O13 179°, 0.00
- 2: C1-C2-O3-C4 -82°; C2-O3-C4-N5 -5°; C1-C2-C9-O10 54°; C2-C9-N11-C12 -180°; C9-N11-C12-O13 180°, 0.38
- 3: C1-C2-O3-C4 -143°; C2-O3-C4-N5 -20°; C1-C2-C9-O10 -7°; C2-C9-N11-C12 177°; C9-N11-C12-O13 -180°; hydrogen bond N11-H···N5 2.03 Å, 0.88
- 4: C1-C2-O3-C4 -146°; C2-O3-C4-N5 169°; C1-C2-C9-O10 -5°; C2-C9-N11-C12 177°; C9-N11-C12-O13 -180°; hydrogen bond N11-H···N8 2.05 Å, 1.20
- 5: C1-C2-O3-C4 -177°; C2-O3-C4-N5 2°; C1-C2-C9-O10 -82°; C2-C9-N11-C12 -176°; C9-N11-C12-O13 -176°, 2.73

C[C@@H](Oc1ncc(C(F)(F)F)cc1[N+](=O)[O-])C(F)F

- 1: C1-C2-O3-C4 -82°; C2-O3-C4-N5 -1°; C6-C7-C8-F9 97°; C12-C13-N14-O15 -142°; C1-C2-C17-F18 -50°, 0.00
- 2: C1-C2-O3-C4 -156°; C2-O3-C4-N5 -6°; C6-C7-C8-F9 89°; C12-C13-N14-O15 141°; C1-C2-C17-F18 66°, 0.03
- 3: C1-C2-O3-C4 -157°; C2-O3-C4-N5 -5°; C6-C7-C8-F9 42°; C12-C13-N14-O15 142°; C1-C2-C17-F18 66°, 0.10
- 4: C1-C2-O3-C4 -144°; C2-O3-C4-N5 7°; C6-C7-C8-F9 -157°; C12-C13-N14-O15 142°; C1-C2-C17-F18 -56°, 1.27

C[C@@H](Oc1nccc(NC(=O)c2nnns2)c1C#N)P(C)C

- 1: C1-C2-O3-C4 -84°; C2-O3-C4-N5 0°; C7-C8-N9-C10 1°; C8-N9-C10-O11 0°; N9-C10-C12-N13 0°, 0.00
- 2: C1-C2-O3-C4 -133°; C2-O3-C4-N5 4°; C7-C8-N9-C10 -1°; C8-N9-C10-O11 0°; N9-C10-C12-N13 -1°, 0.42
- 3: C1-C2-O3-C4 -156°; C2-O3-C4-N5 9°; C7-C8-N9-C10 2°; C8-N9-C10-O11 0°; N9-C10-C12-N13 2°, 2.18
- 4: C1-C2-O3-C4 -85°; C2-O3-C4-N5 3°; C7-C8-N9-C10 131°; C8-N9-C10-O11 2°; N9-C10-C12-N13 6°, 4.36
- 5: C1-C2-O3-C4 -85°; C2-O3-C4-N5 1°; C7-C8-N9-C10 -1°; C8-N9-C10-O11 1°; N9-C10-C12-N13 -142°, 6.57